**Reaction enthalpies from bond strengths (calculated, gas phase, 298.15 K, bond dissociation enthalpies in kcal/mol, machine-learned potential, ±0.6 kcal/mol)**

CN(CC(=O)O)C(=O)CC1CC1 + methane, C -> (2-oxopropyl)cyclopropane, CC(=O)CC1CC1 + CNCC(=O)O; broken C-N in CN(CC(=O)O)C(=O)CC1CC1 90.3, C-H in methane, C 104.7; formed C-C in (2-oxopropyl)cyclopropane, CC(=O)CC1CC1 84.1, N-H in CNCC(=O)O 94.7; ΔH 195.0 - 178.8 = 16.2 kcal/mol

CN(CC(=O)O)C(=O)CN + methane, C -> CCN(C)C(=O)CN + formic acid, O=CO; broken C-C in CN(CC(=O)O)C(=O)CN 84.3, C-H in methane, C 104.7; formed C-C in CCN(C)C(=O)CN 81.7, C-H in formic acid, O=CO 98.4; ΔH 189.0 - 180.1 = 8.9 kcal/mol

CN(CC(C)(C)C)C(=O)CC#N + methane, C -> CCN(C)C(=O)CC#N + isobutane, CC(C)C; broken C-C in CN(CC(C)(C)C)C(=O)CC#N 80.0, C-H in methane, C 104.7; formed C-C in CCN(C)C(=O)CC#N 83.2, C-H in isobutane, CC(C)C 96.8; ΔH 184.7 - 180.0 = 4.7 kcal/mol

CN(CC(C)(C)C)C(=O)CC=O + hydrogen chloride, Cl -> CN(C(=O)CC=O)C(Cl)C(C)(C)C + hydrogen, [H][H]; broken C-H in CN(CC(C)(C)C)C(=O)CC=O 97.0, Cl-H in hydrogen chloride, Cl 103.0; formed C-Cl in CN(C(=O)CC=O)C(Cl)C(C)(C)C 81.4, H-H in hydrogen, [H][H] 104.1; ΔH 200.0 - 185.5 = 14.5 kcal/mol